Tautomers, computed (gas phase, 298.15 K, ±2 kJ/mol)

tautomer A               tautomer B               ΔH (A to B) (kJ/mol)  ΔG (A to B) (kJ/mol)
CCC1CCC(=O)C(N(C)C)C1    CCC1CCC(O)=C(N(C)C)C1    17.5                  16.9
CCC1CCC(=O)C(N(C)C)C1    CCC1CC=C(O)C(N(C)C)C1    27.1                  28.6
CCC1CCC(=O)C(NC(C)=O)C1  C=C(O)NC1CC(CC)CC=C1O    152.0                 156.0
CCC1CCC(=O)C(NC(C)=O)C1  CCC1CCC(=O)C(N=C(C)O)C1  65.3                  66.5
CCC1CCC(=O)C(NC(C)=O)C1  CCC1CCC(O)=C(NC(C)=O)C1  29.6                  33.0
CCC1CCC(=O)C(NC(C)=O)C1  CCC1CC=C(O)C(N=C(C)O)C1  101.4                 105.9
CCC1CCC(=O)C(O)C1        CCC1CC=C(O)C(O)C1        48.1                  48.4
CCC1CCC(=O)C(O)C1        CCC1CCC(O)C(=O)C1        -1.3                  -1.1
CCC1CCC(=O)C(O)C1        CCC1C=C(O)C(O)CC1        48.7                  49.0
CCC1CCC(=O)C(O)C1        CCC1CCC(O)=C(O)C1        38.4                  37.2
CCC1CCC(=O)C(OC(C)=O)C1  C=C(O)OC1=C(O)CCC(CC)C1  139.1                 140.7
CCC1CCC(=O)C(OC(C)=O)C1  CCC1CCC(O)=C(OC(C)=O)C1  40.5                  39.3
CCC1CCC(=O)C(OC(C)=O)C1  CCC1CC=C(O)C(OC(C)=O)C1  29.7                  31.4
CCC1CCC(=O)C(OC(C)=O)C1  C=C(O)OC1CC(CC)CCC1=O    109.7                 113.8
CCC1CCC(=O)C(OC)C1       CCC1CCC(O)=C(OC)C1       27.4                  27.7
CCC1CCC(=O)C(OC)C1       CCC1CC=C(O)C(OC)C1       35.1                  35.8
CCC1CCC(=O)C(SC)C1       CCC1CC=C(O)C(SC)C1       34.8                  36.9
CCC1CCC(=O)C(SC)C1       CCC1CCC(O)=C(SC)C1       19.5                  20.5